Isomers (calculated, gas phase, 298.15 K):

C9H14N4O3S2 (±0.3 kcal/mol):

isomer,enthalpy above the lowest of these (kcal/mol)
CCOc1ncnnc1S(=O)(=O)N[C@]1(S)C[C@H]1C,0.0
CCOc1ncnnc1S(=O)(=O)N[C@]1(S)C[C@@H]1C,0.9

C12H17N3O6S (±0.9 kcal/mol):

isomer,enthalpy above the lowest of these (kcal/mol)
CO[C@]1(S(=O)(=O)c2nc(C(N)=O)no2)CCC[C@H]2CC[C@]21O,0.0
N[C@]1(CC(=O)[C@H]2CO2)CC[C@@H](C#C/C=N/O)[C@@H](S(N)(=O)=O)O1,46.7